Calculated geometry (isolated molecules, Å, at the energy minimum)

57
C19H34N2O2
O -0.1316 -0.5829 1.6701
H 2.5238 -0.9513 2.2150
C -3.2808 0.4717 1.4164
H -0.9587 -0.9875 -4.3988
H 0.7994 1.0262 3.2225
H -4.2331 0.5909 1.9368
O 2.9111 -2.4385 -0.6170
H -2.2838 1.1694 -1.5320
N 1.5447 -2.9633 1.1072
C 2.6828 -0.8109 1.1474
H -3.8632 -1.0596 -2.1290
C 4.1074 -0.3518 0.8171
H 1.2989 2.3714 1.0852
C -1.5915 -0.7074 -3.5546
C -1.5751 0.3838 -1.2414
H -0.7594 1.7380 1.8180
H 4.4753 0.2853 1.6214
H -4.2992 0.1003 -0.4027
H -0.3410 0.9386 -2.9093
C -2.7403 1.8520 1.0583
C 1.7662 1.4597 2.9810
H 0.0666 1.6178 -0.8077
H 1.8383 2.4368 3.4589
H 1.2265 -3.7688 0.5963
H 4.4357 -0.1163 -1.3247
H -2.6195 -0.0080 2.1439
H -0.9855 2.9555 0.5894
H -3.2666 2.2165 0.1720
C -2.4145 -0.8097 -0.7309
C -2.2191 -1.9345 -2.9158
H -1.0430 -0.8595 1.5513
C 2.4824 0.6358 -0.7517
H -2.9857 2.5501 1.8609
H 2.2510 1.6396 -1.1103
H -1.4310 -2.6034 -2.5571
C -1.2295 1.9246 0.8535
H 4.7839 -1.1984 0.7280
H 2.1415 -0.0763 -1.5026
C 1.8001 0.3470 0.5995
C -0.5923 0.9889 -0.2045
C 2.3944 -2.1287 0.4436
H 2.9765 1.9927 1.3053
C 3.9912 0.4387 -0.5030
C 0.3403 -0.0874 0.4077
H -2.8184 -2.4978 -3.6308
H -2.3851 -0.0603 -3.9406
C 1.9702 1.6049 1.4767
H 0.0689 -0.6211 -2.2345
H 4.5106 1.3937 -0.4305
H 0.3724 -0.9305 -0.2901
C -0.7736 0.0217 -2.5027
N -3.0696 -1.5902 -1.7864
H 0.9191 -2.5497 1.7782
H 2.5339 0.8267 3.4260
H -4.0281 -1.3483 0.5380
C -3.5552 -0.4205 0.2119
H -1.7387 -1.5158 -0.2286
SMILES: CC[C@@]1([C@@H](O)[C@@H]2CCCC[C@H]3NCCC[C@H]23)CCC[C@@H]1C(N)=O

20
C8H10O2
H -1.0647 -3.7905 -1.6306
H 1.3945 3.0142 -0.4230
C -1.5193 -2.8208 -1.4651
C 0.0933 2.2217 1.0635
H -0.3469 3.1397 1.4319
C 1.2946 -0.1484 0.0852
C 1.9603 0.9981 -0.0444
C -0.5846 1.0829 1.1898
H 2.1537 2.7711 1.1204
H 0.0015 -0.9344 1.5687
H 2.9377 0.9865 -0.5104
O -0.6605 -2.1446 -0.5409
H -2.5153 -2.9296 -1.0444
C 1.4410 2.3207 0.4225
O -2.0436 -0.3825 -0.6796
H -1.5663 1.0866 1.6436
C -1.0480 -0.8933 -0.2391
C -0.0664 -0.2423 0.7209
H -1.5859 -2.2622 -2.3948
H 1.7250 -1.0731 -0.2741
SMILES: COC(=O)C1C=CCC=C1

13
C3H4N4O2
N 1.7949 -1.0046 1.4913
N -1.3423 0.0594 0.4678
H -0.7254 1.4870 -2.3634
C 0.6368 -0.4634 0.8125
O 1.6351 -1.5626 2.5606
N -0.5510 -0.5332 1.3779
C -0.6814 0.4744 -0.6420
O 2.8668 -0.8521 0.9155
H -2.0831 0.5979 -2.0849
H 1.4770 0.3003 -1.1096
C 0.6430 0.1483 -0.4519
H -2.3135 0.1976 0.6806
N -1.3568 1.1507 -1.6544
SMILES: Nc1cc([N+](=O)[O-])n[nH]1

42
C13H21FN4O2S
H 2.3510 1.3713 1.2386
C -2.1636 -0.7484 2.4164
H 1.8072 2.6177 0.1234
H 2.9565 -2.8688 -1.6739
H -3.1059 1.0982 3.0591
C 1.0074 0.6493 -0.2666
C -2.2432 0.7732 2.4799
H -3.6566 0.4503 -0.5978
H -7.1127 -1.3177 -1.5584
C -1.2285 1.0943 0.1803
H -2.5504 -1.2202 3.3149
H 5.9314 -0.1685 -0.8790
H -1.3352 1.1980 2.9001
O -7.2405 -0.6895 -0.8455
H 0.7025 0.9389 -1.2838
C 3.7765 0.0389 -0.5770
H 1.6888 -1.1424 0.7269
H -1.3846 1.2934 -0.8865
H 3.2579 1.7606 -1.5145
N 3.3882 1.4350 -0.5627
N -0.1013 0.7803 0.6598
H 5.5145 -2.4790 -1.2899
C -2.4482 1.2447 1.0560
C 2.7117 -0.8922 -1.1358
C 4.9962 -0.3405 -1.4053
H 2.4719 -0.5417 -2.1572
C -5.9243 0.4147 0.5082
H 0.6537 -1.4429 -0.6726
S -3.1781 -1.2829 0.9810
F -2.7999 2.5874 1.0134
N 3.4327 -2.1519 -1.1444
H 5.0150 0.2539 -2.3202
H 4.7715 -1.9912 -2.8126
C 1.4613 -0.8147 -0.2900
C 4.7557 -1.8354 -1.7302
H 3.9399 -0.2599 0.4630
H -1.1414 -1.0721 2.2422
O -4.7951 0.8804 1.0624
H -6.8243 0.7902 0.9774
N -5.9130 -0.3925 -0.4739
C -3.5866 0.3990 0.4873
C 2.1419 1.5826 0.1876
SMILES: O/N=C/O[C@@H]1SCC[C@@]1(F)/C=N/[C@H]1CN[C@@H]2CCN[C@H]2C1

42
C13H21FN4O2S
H 2.0607 0.0058 0.9602
H -1.4995 -1.7836 -3.6143
O -0.0433 -2.6045 2.0978
C -3.0005 -1.9929 -2.0463
H -3.5764 -2.5237 -2.8018
S 3.7807 1.4737 1.7228
C 1.7385 3.1538 2.1838
N 0.6398 1.6354 -1.0600
O 1.7935 0.2393 2.9851
H -1.1222 0.3933 -3.4336
C -1.7059 -1.3849 -2.6216
H 1.2496 4.0829 1.8931
F -0.0922 1.7217 1.8058
H -1.5680 -1.4372 0.1102
C 0.4247 -0.7561 -1.4017
H 1.2186 -1.1057 -0.7433
H -0.1102 -2.7387 -2.0292
C 1.2262 2.2525 -0.1181
N -1.8037 0.0686 -2.7598
N 0.6072 -1.3884 1.8857
H -1.6881 1.8364 -1.6765
H -3.6279 -1.1884 -1.6623
C -1.5930 0.7664 -1.5000
C 3.2421 3.2054 1.9599
N -1.2946 -2.2760 -0.3956
H -3.2568 -3.0074 -0.1024
H 0.9565 -1.3544 3.9424
H 1.5154 2.9503 3.2301
H 1.8560 3.0917 -0.4099
H 3.7675 3.6334 2.8085
C 1.0724 -0.9080 2.9633
H 0.8756 -0.4987 -2.3627
H 3.5014 3.7694 1.0669
H -0.4329 -2.7609 1.2112
C 2.1198 0.7873 1.7122
C -0.2323 0.4916 -0.8107
C -0.6005 -1.8493 -1.6276
C 1.2017 1.9791 1.3814
H -0.3953 0.3230 0.2510
C -2.5291 -2.8961 -0.9033
H -2.2752 -3.8915 -1.2709
H -2.4003 0.4852 -0.8199
SMILES: O/N=C/O[C@@H]1SCC[C@@]1(F)/C=N\[C@H]1CN[C@@H]2CCN[C@@H]2C1